Reaction energies, calculated (isolated molecules, 298.15 K, machine-learned potential, ±0.6 kcal/mol)

reaction: type | heat of reaction (kcal/mol) | ΔG (kcal/mol)
O=[N+]([O-])CNC[N+](=O)[O-] + chlorine, ClCl -> O=[N+]([O-])CNC(Cl)[N+](=O)[O-] + hydrogen chloride, Cl: chlorination of a saturated carbon | -25.2 | -24.2
O=[N+]([O-])CNC[N+](=O)[O-] + 3 hydrogen, [H][H] -> NCNC[N+](=O)[O-] + 2 water, O: reduction of the nitro group with hydrogen | -107.7 | -104.0